Conformers of O=C(O[C@H]1CC[C@@H](COB(O)O)NC1)[C@H]1COCCc2cscc21 (computed, gas phase, atoms numbered as in the SMILES, hydrogens last, machine-learned potential, ±0.4 kJ/mol)

conformer,shape,relative energy (kJ/mol)
1,O1-C2-O3-C4 -1°; C2-O3-C4-C5 83°; C6-C7-C8-O9 59°; C7-C8-O9-B10 90°; C8-O9-B10-O11 165°; hydrogen bond O12-H···N13 1.96 Å,0.00
2,O1-C2-O3-C4 -8°; C2-O3-C4-C5 162°; C6-C7-C8-O9 71°; C7-C8-O9-B10 -105°; C8-O9-B10-O11 18°; O3 on C4 axial; C8 on C7 equatorial,5.39
3,O1-C2-O3-C4 0°; C2-O3-C4-C5 -62°; C6-C7-C8-O9 -150°; C7-C8-O9-B10 -77°; C8-O9-B10-O11 -162°; O3 on C4 equatorial; C8 on C7 axial; hydrogen bond O12-H···N13 1.81 Å,8.23
4,O1-C2-O3-C4 3°; C2-O3-C4-C5 -63°; C6-C7-C8-O9 -170°; C7-C8-O9-B10 -97°; C8-O9-B10-O11 -13°; O3 on C4 equatorial; C8 on C7 axial,8.68
5,O1-C2-O3-C4 2°; C2-O3-C4-C5 160°; C6-C7-C8-O9 178°; C7-C8-O9-B10 -177°; C8-O9-B10-O11 1°,26.82